Reaction enthalpies from bond strengths (calculated, gas phase, 298.15 K, bond dissociation enthalpies in kJ/mol, from a machine-learned potential, ±2 kJ/mol)

C#CCN=CCC=O + S (hydrogen sulfide) → O=CCC=NCS + C#C (acetylene): ΔH 25.2 kJ/mol
  broken: C-C in C#CCN=CCC=O 464.1, S-H in S (hydrogen sulfide) 380.5
  formed: C-S in O=CCC=NCS 262.2, C-H in C#C (acetylene) 557.2

C#CCN=CCCN + [H][H] (hydrogen) → N=CCCN + C#CC (propyne): ΔH -62.5 kJ/mol
  broken: N-C in C#CCN=CCCN 259.9, H-H in [H][H] (hydrogen) 435.4
  formed: N-H in N=CCCN 374.9, C-H in C#CC (propyne) 382.9